# Enthalpies of homolysis, calculated (isolated molecules, 298.15 K, from a machine-learned potential, ±0.5 kcal/mol)

## CCC(=O)N(C)CN(C)C

bond: radicals formed, enthalpy of homolysis (kcal/mol)
- C-C: [CH3] + [CH2]C(=O)N(C)CN(C)C, 86.6
- C-C: [CH2]C + CN(C)CN(C)[C]=O, 84.4
- C-N: CC[C]=O + C[N]CN(C)C, 90.4
- C-N: CCC(=O)[N]CN(C)C + [CH3], 88.1
- C-N: CCC(=O)[N]C + [CH2]N(C)C, 83.7
- C-N: [CH2]N(C)C(=O)CC + C[N]C, 73.6
- C-N: CCC(=O)N(C)C[N]C + [CH3], 79.2
- C-H: [CH2]CC(=O)N(C)CN(C)C + [H], 101.7
- C-H: C[CH]C(=O)N(C)CN(C)C + [H], 93.9
- C-H: [CH2]N(CN(C)C)C(=O)CC + [H], 92.1
- C-H: CCC(=O)N(C)[CH]N(C)C + [H], 91.3
- C-H: [CH2]N(C)CN(C)C(=O)CC + [H], 92.6

## CCC(=O)N(C)CNC(C)=O

- C-C: [CH3] + [CH2]C(=O)N(C)CNC(C)=O, 86.6
- C-C: [CH2]C + CC(=O)NCN(C)[C]=O, 86.8
- C-N: CC[C]=O + C[N]CNC(C)=O, 93.1
- C-N: CCC(=O)[N]CNC(C)=O + [CH3], 91.5
- C-N: CCC(=O)[N]C + [CH2]NC(C)=O, 87.7
- C-N: [CH2]N(C)C(=O)CC + CC([NH])=O, 91.8
- C-N: CCC(=O)N(C)C[NH] + C[C]=O, 99.2
- C-C: CCC(=O)N(C)CN[C]=O + [CH3], 89.0
- C-H: [CH2]CC(=O)N(C)CNC(C)=O + [H], 101.7
- C-H: C[CH]C(=O)N(C)CNC(C)=O + [H], 93.8
- C-H: [CH2]N(CNC(C)=O)C(=O)CC + [H], 92.8
- C-H: CCC(=O)N(C)[CH]NC(C)=O + [H], 92.4
- N-H: CCC(=O)N(C)C[N]C(C)=O + [H], 110.0
- C-H: [CH2]C(=O)NCN(C)C(=O)CC + [H], 98.4

## CCC(=O)N(C)CS

- C-C: [CH3] + [CH2]C(=O)N(C)CS, 86.9
- C-C: [CH2]C + CN([C]=O)CS, 86.5
- C-N: CC[C]=O + C[N]CS, 91.6
- C-N: CCC(=O)[N]CS + [CH3], 89.4
- C-N: CCC(=O)[N]C + [CH2]S, 85.0
- C-S: [CH2]N(C)C(=O)CC + [SH], 68.1
- C-H: [CH2]CC(=O)N(C)CS + [H], 101.8
- C-H: C[CH]C(=O)N(C)CS + [H], 94.2
- C-H: [CH2]N(CS)C(=O)CC + [H], 94.4
- C-H: CCC(=O)N(C)[CH]S + [H], 93.5
- S-H: CCC(=O)N(C)C[S] + [H], 88.4

## CCC(=O)N(C)Cc1ccc(C#N)cc1

- C-C: [CH3] + [CH2]C(=O)N(C)Cc1ccc(C#N)cc1, 87.0
- C-C: [CH2]C + CN([C]=O)Cc1ccc(C#N)cc1, 85.8
- C-N: CC[C]=O + C[N]Cc1ccc(C#N)cc1, 90.8
- C-N: CCC(=O)[N]Cc1ccc(C#N)cc1 + [CH3], 89.8
- C-N: CCC(=O)[N]C + [CH2]c1ccc(C#N)cc1, 77.1
- C-C: [CH2]N(C)C(=O)CC + N#Cc1cc[c]cc1, 95.6
- C-C: CCC(=O)N(C)Cc1cc[c]cc1 + [C]#N, 134.0
- C-H: [CH2]CC(=O)N(C)Cc1ccc(C#N)cc1 + [H], 102.3
- C-H: C[CH]C(=O)N(C)Cc1ccc(C#N)cc1 + [H], 94.2
- C-H: [CH2]N(Cc1ccc(C#N)cc1)C(=O)CC + [H], 92.4
- C-H: CCC(=O)N(C)[CH]c1ccc(C#N)cc1 + [H], 86.4
- C-H: CCC(=O)N(C)Cc1[c]cc(C#N)cc1 + [H], 113.0
- C-H: CCC(=O)N(C)Cc1c[c]c(C#N)cc1 + [H], 114.3

## CCC(=O)N(C)Cc1ccccc1

- C-C: [CH3] + [CH2]C(=O)N(C)Cc1ccccc1, 86.9
- C-C: [CH2]C + CN([C]=O)Cc1ccccc1, 85.1
- C-N: CC[C]=O + C[N]Cc1ccccc1, 91.3
- C-N: CCC(=O)[N]Cc1ccccc1 + [CH3], 89.6
- C-N: CCC(=O)[N]C + [CH2]c1ccccc1, 77.8
- C-C: [CH2]N(C)C(=O)CC + [c]1ccccc1, 94.8
- C-H: [CH2]CC(=O)N(C)Cc1ccccc1 + [H], 101.7
- C-H: C[CH]C(=O)N(C)Cc1ccccc1 + [H], 94.3
- C-H: [CH2]N(Cc1ccccc1)C(=O)CC + [H], 92.2
- C-H: CCC(=O)N(C)[CH]c1ccccc1 + [H], 86.0
- C-H: CCC(=O)N(C)Cc1[c]cccc1 + [H], 112.4
- C-H: CCC(=O)N(C)Cc1c[c]ccc1 + [H], 112.5
- C-H: CCC(=O)N(C)Cc1cc[c]cc1 + [H], 112.7

## CCCC(=O)N(C)CC#N

- C-C: [CH3] + [CH2]CC(=O)N(C)CC#N, 89.9
- C-C: [CH2]C + [CH2]C(=O)N(C)CC#N, 86.1
- C-C: [CH2]CC + CN([C]=O)CC#N, 87.0
- C-N: CCC[C]=O + C[N]CC#N, 90.9
- C-N: CCCC(=O)[N]CC#N + [CH3], 90.6
- C-N: CCCC(=O)[N]C + [CH2]C#N, 80.0
- C-C: [CH2]N(C)C(=O)CCC + [C]#N, 110.9
- C-H: [CH2]CCC(=O)N(C)CC#N + [H], 101.4
- C-H: C[CH]CC(=O)N(C)CC#N + [H], 98.8
- C-H: CC[CH]C(=O)N(C)CC#N + [H], 94.7
- C-H: [CH2]N(CC#N)C(=O)CCC + [H], 93.5
- C-H: CCCC(=O)N(C)[CH]C#N + [H], 84.2